Electron affinities of radicals (computed, gas phase, 298.15 K, from a machine-learned potential, ±2 kJ/mol)

| radical | anion | electron affinity (kJ/mol) |
| --- | --- | --- |
| CCCC[C](C)C(N)=O | CCCC[C-](C)C(N)=O | 123 |
| CCCCC(C)C([NH])=O | CCCCC(C)C([NH-])=O | 279 |